Relaxed molecules, calculated positions (Å). Atoms in the order of the SMILES, hydrogens last

C=C/C=C\OCC(=C)CC=C

C1: at (-3.323, 1.586, 2.125)
C2: at (-2.098, 1.358, 1.632)
C3: at (-1.599, 1.955, 0.410)
C4: at (-0.372, 1.734, -0.084)
O5: at (0.524, 0.943, 0.560)
C6: at (1.657, 0.580, -0.228)
C7: at (1.280, -0.309, -1.379)
C8: at (1.679, -0.028, -2.620)
C9: at (0.448, -1.518, -1.036)
C10: at (1.167, -2.454, -0.108)
C11: at (0.795, -2.687, 1.149)
H12: at (-3.655, 1.118, 3.040)
H13: at (-4.017, 2.246, 1.621)
H14: at (-1.423, 0.698, 2.161)
H15: at (-2.243, 2.624, -0.145)
H16: at (-0.031, 2.183, -1.009)
H17: at (2.315, 0.056, 0.463)
H18: at (2.165, 1.478, -0.589)
H19: at (1.438, -0.681, -3.448)
H20: at (2.262, 0.857, -2.836)
H21: at (-0.480, -1.191, -0.564)
H22: at (0.188, -2.035, -1.962)
H23: at (2.050, -2.943, -0.506)
H24: at (1.348, -3.365, 1.783)
H25: at (-0.075, -2.202, 1.572)

Bonds of each atom but hydrogen, with their lengths:
C1: C2 1.340, H12 1.080, H13 1.082
C2: C1 1.340, C3 1.449, H14 1.082
C3: C2 1.449, C4 1.341, H15 1.082
C4: C3 1.341, O5 1.358, H16 1.083
O5: C4 1.358, C6 1.427
C6: O5 1.427, C7 1.502, H17 1.089, H18 1.093
C7: C6 1.502, C8 1.334, C9 1.507
C8: C7 1.334, H19 1.082, H20 1.082
C9: C7 1.507, C10 1.501, H21 1.091, H22 1.092
C10: C9 1.501, C11 1.331, H23 1.085
C11: C10 1.331, H24 1.080, H25 1.082

Double bonds: C1=C2, C3=C4, C7=C8, C10=C11

COC/C=C\C=N\c1ccc(C(F)(F)F)cc1

C1: at (-1.867, -2.529, -2.780)
O2: at (-1.092, -2.506, -1.602)
C3: at (-0.843, -3.805, -1.134)
C4: at (-0.034, -3.842, 0.119)
C5: at (0.461, -2.849, 0.872)
C6: at (0.339, -1.416, 0.653)
N7: at (0.889, -0.615, 1.490)
C8: at (0.796, 0.764, 1.227)
C9: at (0.523, 1.619, 2.296)
C10: at (0.441, 2.987, 2.094)
C11: at (0.664, 3.516, 0.825)
C12: at (0.549, 4.992, 0.608)
F13: at (1.283, 5.409, -0.430)
F14: at (-0.717, 5.364, 0.359)
F15: at (0.947, 5.688, 1.681)
C16: at (0.960, 2.674, -0.241)
C17: at (1.026, 1.302, -0.041)
H18: at (-2.037, -1.500, -3.077)
H19: at (-1.346, -3.059, -3.583)
H20: at (-2.831, -3.018, -2.604)
H21: at (-1.794, -4.325, -0.947)
H22: at (-0.319, -4.389, -1.903)
H23: at (0.165, -4.854, 0.449)
H24: at (1.028, -3.114, 1.757)
H25: at (-0.227, -1.064, -0.206)
H26: at (0.376, 1.192, 3.278)
H27: at (0.223, 3.645, 2.922)
H28: at (1.152, 3.090, -1.219)
H29: at (1.284, 0.646, -0.861)

Bonds of each atom but hydrogen, with their lengths:
C1: O2 1.410, H18 1.084, H19 1.094, H20 1.095
O2: C1 1.410, C3 1.403
C3: O2 1.403, C4 1.492, H21 1.100, H22 1.099
C4: C3 1.492, C5 1.341, H23 1.083
C5: C4 1.341, C6 1.455, H24 1.084
C6: C5 1.455, N7 1.282, H25 1.087
N7: C6 1.282, C8 1.407
C8: N7 1.407, C9 1.396, C17 1.396
C9: C8 1.396, C10 1.385, H26 1.081
C10: C9 1.385, C11 1.393, H27 1.080
C11: C10 1.393, C12 1.496, C16 1.390
C12: C11 1.496, F13 1.338, F14 1.343, F15 1.339
F13: C12 1.338
F14: C12 1.343
F15: C12 1.339
C16: C11 1.390, C17 1.388, H28 1.080
C17: C8 1.396, C16 1.388, H29 1.081

Double bonds: C4=C5, C6=N7
Aromatic bonds: C8:C9, C8:C17, C9:C10, C10:C11, C11:C16, C16:C17